# Computed binding of pairs of molecules (isolated molecules, best geometry found, against the relaxed molecules far apart, from a machine-learned potential, ±0.4 kJ/mol)

| pair | energy gained on contact (kJ/mol) | closest contact |
| --- | --- | --- |
| Cl with c1ccsc1 | 16.0 | H···C 2.43 Å |

11
Cl and c1ccsc1, energy gained on contact 16.0 kJ/mol
Cl 2.8902 -0.8378 0.6571
H 1.6732 -0.7482 0.2629
C -0.7823 0.2352 0.8571
C -0.7281 -0.7978 -0.1198
C -0.2625 -0.3485 -1.3262
S 0.1070 1.3198 -1.2765
C -0.3566 1.4369 0.3648
H -1.1146 0.0911 1.8728
H -1.0218 -1.8199 0.0606
H -0.1204 -0.9094 -2.2339
H -0.2841 2.3785 0.8811